## Computed geometry and vibrations (gas phase, Å, at the energy minimum)

### COc1cc(C=O)nc2ncnnc12, C8H6N4O2

20
COc1cc(C=O)nc2ncnnc12
H 1.688 -2.777 -3.384
O -2.114 0.313 -0.245
N -0.136 -1.992 -2.836
H -0.500 1.349 1.739
O 1.637 1.763 2.984
H -2.413 2.138 0.697
H -2.746 0.697 1.693
N 1.944 -1.637 -1.695
C 1.280 -0.864 -0.812
H -3.844 1.134 0.361
N 1.995 -0.309 0.200
C 2.114 1.042 2.141
N -0.790 -1.245 -1.996
H 3.179 0.771 2.118
C 1.204 -2.150 -2.647
C -0.077 0.714 0.977
C -2.813 1.125 0.693
C 1.307 0.439 1.034
C -0.106 -0.669 -0.978
C -0.810 0.158 -0.043

Harmonic vibrations (cm^-1): 72, 97, 131, 157, 173, 199, 220, 258, 324, 340, 395, 415, 494, 523, 558, 625, 642, 648, 704, 721, 800, 854, 883, 942, 979, 983, 1020, 1023, 1069, 1142, 1182, 1183, 1196, 1233, 1281, 1354, 1375, 1391, 1421, 1465, 1494, 1509, 1512, 1513, 1563, 1603, 1644, 1764, 3002, 3040, 3117, 3180, 3207, 3234
Zero-point energy: 370.0 kJ/mol
Entropy at 298.15 K (vibrations below 60 cm^-1 counted as 60): 435.0 J/(mol K)
Rotational constants (GHz): 1.038, 0.612, 0.386

### COc1cc(C=O)sc1C(=O)OCCc1cccnc1, C14H13NO4S

33
COc1cc(C=O)sc1C(=O)OCCc1cccnc1
C 1.460 1.710 0.473
H -4.145 -2.096 -0.646
O -0.015 0.797 -1.165
H 0.978 -3.804 1.554
C 1.724 0.561 1.344
H 1.480 -3.064 0.039
H 0.130 3.501 -2.041
C -2.930 -2.858 0.956
H -0.110 -1.897 -1.386
H 2.365 5.916 0.065
C 0.665 3.157 -1.171
C -0.575 -2.750 0.525
C -0.904 1.085 -2.241
C 1.695 5.418 -0.656
C 1.453 3.993 -0.416
O 1.239 -0.582 0.847
H -1.617 1.858 -1.951
O 1.203 6.028 -1.579
H -0.350 1.407 -3.123
O 2.319 0.646 2.394
C -3.140 -2.290 -0.293
C 1.393 -1.727 1.699
C -0.903 -2.187 -0.708
C -1.625 -3.089 1.371
N -2.149 -1.955 -1.124
C 0.664 1.836 -0.662
H -3.770 -3.112 1.586
H -1.432 0.158 -2.438
H 2.444 -1.849 1.957
H 0.830 -1.558 2.618
C 0.863 -2.919 0.926
H -1.425 -3.529 2.340
S 2.185 3.198 0.906

Harmonic vibrations (cm^-1): 19, 33, 42, 66, 75, 84, 96, 111, 146, 165, 183, 194, 209, 241, 261, 276, 314, 326, 346, 384, 407, 420, 450, 494, 505, 509, 593, 621, 637, 659, 678, 726, 777, 795, 812, 835, 856, 856, 868, 943, 963, 983, 1001, 1002, 1003, 1030, 1048, 1064, 1076, 1132, 1138, 1144, 1152, 1184, 1207, 1209, 1227, 1245, 1254, 1271, 1285, 1313, 1373, 1383, 1407, 1425, 1438, 1460, 1483, 1485, 1500, 1511, 1515, 1517, 1519, 1592, 1625, 1644, 1737, 1753, 2953, 3028, 3051, 3059, 3101, 3105, 3119, 3164, 3170, 3171, 3176, 3207, 3243
Zero-point energy: 657.1 kJ/mol
Entropy at 298.15 K (vibrations below 60 cm^-1 counted as 60): 589.4 J/(mol K)
Rotational constants (GHz): 0.594, 0.179, 0.146

### COc1cc(CC(C)=O)c(C(C)=O)cc1C(=O)O, C13H14O5

32
COc1cc(CC(C)=O)c(C(C)=O)cc1C(=O)O
O 3.211 2.169 -2.032
C -1.038 -0.492 -2.168
C -0.239 0.091 -1.054
C -3.046 -3.028 0.467
O -1.994 -1.217 -1.955
H 0.914 1.954 3.538
O -0.669 -2.829 0.552
C 0.931 0.786 -1.347
H -0.586 0.903 -3.750
H -2.047 -0.579 1.784
C 1.861 1.475 3.293
C 1.373 1.165 0.969
C -1.747 -2.280 0.562
C 2.983 2.043 -0.859
H -3.494 -2.802 -0.500
H 1.255 0.925 -2.367
H 2.661 1.935 3.861
C 1.755 1.329 -0.369
H 0.350 -0.585 -3.803
C -1.864 -0.768 0.723
H 3.478 2.350 0.943
C -0.621 -0.047 0.294
H -2.737 -0.424 0.172
H -0.103 0.374 2.312
C 0.194 0.494 1.282
H -3.738 -2.692 1.240
H -2.870 -4.095 0.555
H -1.365 -0.617 -4.255
C -0.635 -0.173 -3.586
O 2.191 1.686 1.925
H 1.813 0.410 3.515
O 3.823 2.538 0.057

Harmonic vibrations (cm^-1): 28, 42, 57, 62, 82, 88, 112, 141, 150, 161, 192, 213, 218, 273, 282, 287, 329, 339, 366, 399, 419, 453, 464, 480, 549, 563, 606, 630, 648, 672, 695, 703, 732, 768, 794, 806, 830, 860, 897, 964, 965, 992, 1021, 1047, 1051, 1094, 1124, 1184, 1188, 1204, 1211, 1223, 1248, 1288, 1294, 1320, 1342, 1347, 1393, 1398, 1419, 1450, 1467, 1477, 1479, 1487, 1490, 1490, 1508, 1518, 1540, 1608, 1660, 1731, 1780, 1814, 3034, 3044, 3045, 3050, 3116, 3121, 3123, 3124, 3165, 3167, 3172, 3214, 3223, 3663
Zero-point energy: 660.7 kJ/mol
Entropy at 298.15 K (vibrations below 60 cm^-1 counted as 60): 572.1 J/(mol K)
Rotational constants (GHz): 0.642, 0.289, 0.212

### COc1cc(C[C@H](O)Cl)nc(C(C)=O)c1, C10H12ClNO3

27
COc1cc(C[C@H](O)Cl)nc(C(C)=O)c1
H -1.795 3.733 -0.539
H 2.884 -1.461 -0.065
C -0.934 -0.267 -0.497
H 3.210 -0.116 1.034
H -1.943 1.485 -1.154
C -1.013 1.093 -0.777
H 2.146 1.837 0.157
H -1.865 -2.635 0.759
H 3.033 -2.186 2.317
N 0.159 -0.873 -0.036
H 0.617 -2.400 0.958
Cl 1.446 -0.739 3.245
C 0.118 1.866 -0.545
H -0.709 4.881 -1.355
C 2.457 -0.836 0.723
O 0.198 3.191 -0.757
H -1.277 -3.066 -0.835
C -0.972 3.835 -1.246
O -3.150 -0.628 -1.208
C -2.155 -1.120 -0.719
C 2.132 -1.762 1.888
C -2.084 -2.562 -0.307
C 1.248 -0.117 0.189
H -3.035 -3.037 -0.526
H -1.266 3.426 -2.213
O 1.284 -2.785 1.557
C 1.266 1.245 -0.048

Harmonic vibrations (cm^-1): 28, 50, 55, 100, 116, 139, 168, 176, 206, 223, 234, 276, 303, 347, 365, 388, 448, 470, 492, 526, 570, 605, 616, 637, 659, 731, 746, 793, 883, 894, 905, 908, 967, 993, 1000, 1022, 1045, 1088, 1135, 1139, 1182, 1192, 1215, 1244, 1259, 1276, 1310, 1321, 1358, 1392, 1410, 1465, 1469, 1471, 1479, 1486, 1503, 1509, 1516, 1530, 1614, 1652, 1758, 3037, 3045, 3052, 3113, 3121, 3124, 3137, 3170, 3173, 3211, 3240, 3525
Zero-point energy: 556.3 kJ/mol
Entropy at 298.15 K (vibrations below 60 cm^-1 counted as 60): 510.7 J/(mol K)
Rotational constants (GHz): 0.648, 0.396, 0.278